**Electron affinities of radicals (computed, isolated molecules, 298.15 K, from a machine-learned potential, ±0.4 kcal/mol)**

radical	anion	electron affinity (kcal/mol)
C[N]c1cc[nH]n1	C[N-]c1cc[nH]n1	28.4
CNC1=N[N]C=C1	CNc1cc[n-]n1	49.1
[O]CCc1ncns1	[O-]CCc1ncns1	65.9